Distorted molecules, calculated positions (Å) and forces (eV/Å, ±0.009). Atoms in the order of the SMILES, hydrogens last

C=C[C@H]1COC(=O)[C@@H]1COC:

Energy above the relaxed shape: 0.651 eV

atom x y z Fx Fy Fz
C1 2.186 -2.004 -0.207 -2.826 -1.179 1.208
C2 0.811 -2.095 0.049 5.670 7.164 -5.740
C3 -0.055 -0.972 -0.585 -0.120 -1.397 0.964
C4 -1.186 -1.555 -1.433 -0.032 0.139 0.006
O5 -2.253 -0.594 -1.380 -0.057 0.008 -0.037
C6 -2.116 0.193 -0.287 -0.031 0.015 0.027
O7 -2.908 1.040 0.005 -0.018 0.012 -0.005
C8 -0.853 -0.197 0.463 -0.045 0.057 -0.063
C9 -0.163 1.000 1.070 0.014 -0.007 -0.005
O10 0.313 1.813 0.022 -0.009 0.001 0.006
C11 0.804 3.044 0.504 0.025 -0.033 0.002
H12 2.666 -1.236 -0.799 -0.368 0.026 0.032
H13 2.814 -2.766 0.229 0.261 0.008 -0.040
H14 0.408 -2.781 0.578 -2.649 -4.591 3.540
H15 0.507 -0.255 -1.183 0.264 -0.268 0.156
H16 -0.917 -1.694 -2.475 -0.005 -0.012 -0.021
H17 -1.547 -2.499 -1.022 -0.021 -0.004 -0.012
H18 -1.162 -0.870 1.271 -0.015 0.029 -0.016
H19 0.669 0.677 1.707 0.005 -0.004 0.001
H20 -0.881 1.552 1.685 -0.015 0.017 0.005
H21 1.158 3.608 -0.353 -0.002 0.008 -0.008
H22 0.016 3.608 1.009 -0.013 0.007 0.003
H23 1.633 2.890 1.202 -0.010 0.003 -0.003

COCc1ccc(C(C)=O)[nH]1:

Energy above the relaxed shape: 3.900 eV

atom x y z Fx Fy Fz
C1 0.347 1.955 -2.567 -1.986 2.073 -2.588
O2 1.282 0.979 -2.490 3.103 1.709 0.427
C3 0.848 -0.265 -2.289 0.913 -5.112 -2.864
C4 0.191 -0.532 -0.956 -5.362 -2.645 -9.501
C5 -1.113 -1.121 -0.778 5.575 2.345 5.876
C6 -1.066 -1.144 0.706 -6.418 -2.842 -0.766
C7 0.023 -0.534 1.195 0.346 0.475 -2.384
C8 0.360 -0.060 2.444 0.715 -0.939 2.113
C9 -0.516 -0.519 3.558 -1.773 2.589 5.031
O10 1.391 0.559 2.624 0.457 0.828 0.279
N11 0.739 -0.170 0.063 5.226 3.004 6.617
H12 -0.362 1.675 -3.475 1.215 1.258 1.570
H13 -0.233 2.079 -1.722 -1.862 -1.011 2.119
H14 0.693 3.055 -2.482 0.623 -1.885 -1.503
H15 1.872 -1.022 -2.442 -2.679 2.102 0.765
H16 0.222 -0.643 -3.273 0.729 0.816 2.589
H17 -1.645 -1.575 -1.484 -2.292 -1.651 -2.349
H18 -2.014 -1.604 1.356 2.925 1.417 -1.627
H19 -1.598 -0.037 3.551 2.112 -0.885 -0.401
H20 -0.689 -1.574 3.791 0.395 0.036 -0.832
H21 -0.082 -0.074 4.664 -0.901 -1.101 -3.227
H22 1.641 0.345 0.024 -1.063 -0.582 0.655

CC[C@H](N)C(=O)NCc1ccc([N+](=O)[O-])cc1:

Energy above the relaxed shape: 0.797 eV

atom x y z Fx Fy Fz
C1 -0.463 0.583 2.307 0.250 -1.332 -0.918
C2 0.095 1.957 2.344 -0.255 2.204 0.964
C3 -0.228 2.836 1.118 -0.177 -0.990 -0.557
N4 -1.681 2.996 0.936 0.233 -0.542 0.939
C5 0.454 2.181 -0.108 -7.103 -0.266 0.378
O6 1.592 2.136 -0.236 6.862 -0.012 -0.554
N7 -0.427 1.599 -0.992 -0.735 0.609 0.696
C8 0.022 0.803 -2.108 -0.882 -0.812 0.777
C9 0.223 -0.641 -1.704 0.577 0.878 0.218
C10 1.402 -0.978 -1.042 0.355 -2.541 1.032
C11 1.586 -2.303 -0.573 -1.970 -0.306 -1.354
C12 0.560 -3.306 -0.853 2.970 3.321 0.625
N13 0.763 -4.639 -0.419 -1.467 0.149 0.166
O14 1.752 -4.899 0.185 2.603 -0.499 1.106
O15 -0.147 -5.414 -0.590 -1.178 -1.160 -0.594
C16 -0.564 -2.927 -1.474 -2.543 0.110 -1.273
C17 -0.747 -1.586 -1.890 -0.294 -0.988 -0.278
H18 -1.539 0.582 2.158 -0.080 0.000 -0.131
H19 -0.270 0.041 3.231 0.133 0.008 -0.031
H20 0.018 0.025 1.459 -0.553 0.226 0.758
H21 -0.344 2.528 3.224 0.620 -0.638 -0.742
H22 1.187 1.965 2.459 -0.324 -0.085 0.037
H23 0.279 3.770 1.232 0.382 0.751 0.225
H24 -1.896 3.818 0.401 -0.027 0.282 -0.045
H25 -2.104 3.093 1.868 0.119 0.059 -0.722
H26 -1.402 1.625 -0.689 0.490 -0.142 -0.280
H27 -0.701 0.850 -2.903 -0.257 0.185 -0.340
H28 0.940 1.213 -2.419 1.129 0.495 -0.561
H29 2.188 -0.288 -0.828 0.134 0.572 -0.095
H30 2.459 -2.637 -0.072 0.627 0.019 0.342
H31 -1.340 -3.693 -1.657 0.507 0.678 0.059
H32 -1.630 -1.291 -2.444 -0.145 -0.236 0.152